One bond to hydrogen stretched or pressed: calculated positions (pm) and forces (nN, ±0.014); atoms in the order of the SMILES, hydrogens last

molecule	bond	relaxed length (pm)	length (pm)	force on H, away from its neighbour (nN)	energy above the relaxed shape (zJ)
CO[C@](O)(CB(O)O)S(C)(=O)=O	C10–H22	108.5	99.8	6.117	24
COC(=O)/C=C/N(C)CO	C1–H11	108.4	99.8	6.105	24

## CO[C@](O)(CB(O)O)S(C)(=O)=O

{"atoms": ["C", "O", "C", "O", "C", "B", "O", "O", "S", "C", "O", "O", "H", "H", "H", "H", "H", "H", "H", "H", "H", "H", "H"],
 "positions": [[147.8, 191.1, -133.8], [20.7, 154.3, -81.5], [19.0, 36.0, -9.7], [97.1, 51.1, 104.5], [51.7, -89.9, -89.3], [47.1, -222.9, -3.3], [127.9, -225.9, 107.5], [-20.3, -335.8, -36.6], [-156.2, 18.2, 42.0], [-186.4, 163.5, 136.7], [-157.0, -96.2, 129.6], [-240.8, 17.8, -73.8], [136.7, 292.7, -170.0], [224.0, 187.8, -56.2], [176.1, 126.4, -216.9], [119.0, -36.9, 138.3], [-14.5, -93.1, -175.9], [154.1, -78.7, -126.0], [116.0, -306.0, 159.0], [-82.2, -323.9, -108.6], [-179.5, 249.5, 70.8], [-119.1, 167.9, 210.3], [-287.1, 152.3, 176.2]],
 "forces": [[0.029, 0.023, -0.005], [-0.004, -0.01, 0.038], [0.01, 0.011, -0.014], [-0.036, 0.046, -0.017], [-0.01, -0.008, -0.023], [0.045, 0.017, 0.02], [-0.034, -0.017, -0.032], [0.001, -0.012, 0.026], [-0.101, 0.057, -0.193], [-3.929, -0.229, -4.285], [0.014, -0.051, 0.069], [0.027, -0.02, 0.03], [-0.007, -0.017, -0.003], [-0.01, -0.005, -0.007], [-0.004, -0.001, 0.003], [0.006, -0.033, 0.016], [0.011, 0.004, 0.014], [-0.005, -0.002, 0.006], [0.003, 0.005, 0.004], [-0.01, 0.005, -0.023], [-0.07, -0.046, -0.062], [4.111, 0.278, 4.521], [-0.036, 0.002, -0.085]]}

## COC(=O)/C=C/N(C)CO

{"atoms": ["C", "O", "C", "O", "C", "C", "N", "C", "C", "O", "H", "H", "H", "H", "H", "H", "H", "H", "H", "H", "H"],
 "positions": [[-186.6, -377.8, -14.4], [-175.3, -239.4, 19.2], [-55.0, -185.1, -9.2], [35.2, -248.7, -59.2], [-51.3, -44.0, 27.8], [63.1, 24.3, 6.7], [88.0, 154.0, 38.9], [-20.1, 235.5, 90.1], [197.9, 221.0, -24.5], [163.1, 287.0, -144.4], [-279.0, -404.3, 12.3], [-112.7, -436.3, 39.8], [-171.8, -392.4, -121.1], [-139.9, -0.1, 70.9], [146.2, -29.0, -38.3], [19.0, 333.5, 116.0], [-61.9, 189.1, 179.3], [-99.8, 248.0, 16.5], [234.7, 299.4, 41.2], [276.6, 147.2, -40.9], [137.8, 220.7, -209.1]],
 "forces": [[5.354, 1.496, -1.571], [0.104, 0.06, -0.017], [0.028, -0.03, -0.009], [-0.038, 0.031, 0.022], [-0.047, 0.019, 0.03], [0.083, -0.03, -0.034], [-0.012, -0.002, 0.006], [-0.006, 0.006, 0.015], [0.004, -0.015, 0.034], [-0.011, 0.003, -0.006], [-5.657, -1.613, 1.635], [0.099, 0.022, -0.046], [0.109, 0.01, -0.02], [0.001, 0.001, -0.007], [-0.026, 0.018, 0.004], [-0.003, -0.001, 0.004], [0.016, 0.01, -0.012], [-0.007, -0.002, -0.006], [0.003, -0.007, -0.013], [-0.006, 0.02, -0.007], [0.009, 0.0, -0.005]]}